Bonds broken and formed (calculated, gas phase, 298.15 K, bond dissociation enthalpies in kcal/mol, machine-learned potential, ±0.5 kcal/mol)

COC(=O)CC=CCOS(C)(=O)=O + N -> CS(N)(=O)=O + COC(=O)CC=CCO
Broken: S-O in COC(=O)CC=CCOS(C)(=O)=O 83.7, N-H in N 107.2
Formed: S-N in CS(N)(=O)=O 78.4, O-H in COC(=O)CC=CCO 106.1
ΔH = 190.9 - 184.5 = 6.4 kcal/mol

COC(=O)CC=CC[N+](=O)[O-] + O -> COC(=O)CC=CCO + O=[NH+][O-]
Broken: C-N in COC(=O)CC=CC[N+](=O)[O-] 46.5, O-H in O 118.6
Formed: C-O in COC(=O)CC=CCO 80.0, N-H in O=[NH+][O-] 70.4
ΔH = 165.1 - 150.4 = 14.7 kcal/mol

COCC=CCC(C)C + [H][H] -> CCC + CC=CCOC
Broken: C-C in COCC=CCC(C)C 73.8, H-H in [H][H] 104.1
Formed: C-H in CCC 98.4, C-H in CC=CCOC 87.5
ΔH = 177.9 - 185.9 = -8.0 kcal/mol